## Conformers (computed, isolated molecules, atoms numbered as in the SMILES, hydrogens last, from a machine-learned potential, ±0.1 kcal/mol)

### C=C(C)C/C=C\C(=O)O

conformer	shape	energy above the lowest (kcal/mol)
1	C1-C2-C4-C5 -108°; C2-C4-C5-C6 -105°; C5-C6-C7-O8 8°; C6-C7-O9-H19 -180°	0.00
2	C1-C2-C4-C5 10°; C2-C4-C5-C6 -114°; C5-C6-C7-O8 -1°; C6-C7-O9-H19 -180°	0.58
3	C1-C2-C4-C5 109°; C2-C4-C5-C6 -104°; C5-C6-C7-O8 5°; C6-C7-O9-H19 -180°	1.07
4	C1-C2-C4-C5 -109°; C2-C4-C5-C6 -110°; C5-C6-C7-O8 -171°; C6-C7-O9-H19 180°	1.56
5	C1-C2-C4-C5 -11°; C2-C4-C5-C6 113°; C5-C6-C7-O8 177°; C6-C7-O9-H19 -179°	1.91

### C=C(C)C/C=C/C(=O)OC

conformer	shape	energy above the lowest (kcal/mol)
1	C1-C2-C4-C5 -113°; C2-C4-C5-C6 -117°; C5-C6-C7-O8 0°; C6-C7-O9-C10 -180°	0.00
2	C1-C2-C4-C5 8°; C2-C4-C5-C6 -117°; C5-C6-C7-O8 0°; C6-C7-O9-C10 180°	0.11
3	C1-C2-C4-C5 -105°; C2-C4-C5-C6 13°; C5-C6-C7-O8 0°; C6-C7-O9-C10 179°	0.21
4	C1-C2-C4-C5 -112°; C2-C4-C5-C6 -117°; C5-C6-C7-O8 180°; C6-C7-O9-C10 180°	0.50
5	C1-C2-C4-C5 9°; C2-C4-C5-C6 -117°; C5-C6-C7-O8 180°; C6-C7-O9-C10 180°	0.67

### C=C(C)C/C=C\C(=O)OC

conformer	shape	energy above the lowest (kcal/mol)
1	C1-C2-C4-C5 110°; C2-C4-C5-C6 106°; C5-C6-C7-O8 -9°; C6-C7-O9-C10 180°	0.00
2	C1-C2-C4-C5 11°; C2-C4-C5-C6 -116°; C5-C6-C7-O8 -3°; C6-C7-O9-C10 -179°	0.60
3	C1-C2-C4-C5 115°; C2-C4-C5-C6 -100°; C5-C6-C7-O8 4°; C6-C7-O9-C10 -179°	1.09
4	C1-C2-C4-C5 109°; C2-C4-C5-C6 -104°; C5-C6-C7-O8 5°; C6-C7-O9-C10 180°	1.09

### C=C(C)C/C=C/C(F)F

conformer	shape	energy above the lowest (kcal/mol)
1	C1-C2-C4-C5 -112°; C2-C4-C5-C6 -117°; C5-C6-C7-F8 -121°	0.00
2	C1-C2-C4-C5 10°; C2-C4-C5-C6 -117°; C5-C6-C7-F8 -121°	0.26
3	C1-C2-C4-C5 -105°; C2-C4-C5-C6 14°; C5-C6-C7-F8 120°	0.35
4	C1-C2-C4-C5 111°; C2-C4-C5-C6 117°; C5-C6-C7-F8 -7°	0.94
5	C1-C2-C4-C5 8°; C2-C4-C5-C6 -117°; C5-C6-C7-F8 7°	1.03

### C=C(C)C/C=C\C(F)F

conformer	shape	energy above the lowest (kcal/mol)
1	C1-C2-C4-C5 -110°; C2-C4-C5-C6 -113°; C5-C6-C7-F8 -126°	0.00
2	C1-C2-C4-C5 -13°; C2-C4-C5-C6 106°; C5-C6-C7-F8 -131°	0.22
3	C1-C2-C4-C5 -124°; C2-C4-C5-C6 84°; C5-C6-C7-F8 -126°	0.94
4	C1-C2-C4-C5 122°; C2-C4-C5-C6 -103°; C5-C6-C7-F8 -113°	0.94

### C=C(C)C/C=C\C(N)=O

conformer	shape	energy above the lowest (kcal/mol)
1	C1-C2-C4-C5 -109°; C2-C4-C5-C6 -106°; C5-C6-C7-N8 -169°; C6-C7-N8-H19 174°	0.00
2	C1-C2-C4-C5 5°; C2-C4-C5-C6 -95°; C5-C6-C7-N8 36°; C6-C7-N8-H19 17°	0.38
3	C1-C2-C4-C5 11°; C2-C4-C5-C6 -121°; C5-C6-C7-N8 171°; C6-C7-N8-H19 -12°	0.73
4	C1-C2-C4-C5 128°; C2-C4-C5-C6 -97°; C5-C6-C7-N8 34°; C6-C7-N8-H19 171°	1.23
5	C1-C2-C4-C5 110°; C2-C4-C5-C6 -103°; C5-C6-C7-N8 -173°; C6-C7-N8-H19 176°	1.25